# Computed reaction energies (isolated molecules, 298.15 K, ±0.02 eV)

reaction: ΔH (eV), Gibbs energy of reaction (eV)
CC(=O)CC(N)=S + ClCl = CC(=O)C(Cl)C(N)=S + Cl: -1.086, -1.064
CC(=O)CC(N)=S + C = CCC(C)=O + NC=S: 0.359, 0.236
CC(=O)CC(N)=S + NO = CC(CC(N)=S)=NO + O: -0.509, -0.417
CC(=O)CC(N)=S + CN = CN=C(C)CC(N)=S + O: -0.039, -0.007
CC(=O)CC(N)=S + ClCl = NC(=S)CC(=O)CCl + Cl: -1.026, -1.005
CC(=O)CC(N)=S + C = CC=O + CCC(N)=S: 0.469, 0.362
CC(=O)CC(N)=S + CO = COC(C)(O)CC(N)=S: -0.456, 0.140
CC(=O)CC(N)=S + O = CC(O)(O)CC(N)=S: -0.302, 0.227
CC(=O)NCC(N)=S + C = CC + NC(=S)CNC=O: 0.409, 0.398
CC(=O)NCC(N)=S + ClCl = NC(=S)CNC(=O)CCl + Cl: -1.131, -1.081
CC(=O)NCC(N)=S + O = CC(=O)O + NCC(N)=S: 0.256, 0.179
CC(=O)NCC(N)=S + ClCl = CC(=O)NC(Cl)C(N)=S + Cl: -1.081, -1.049
CC(=O)OCC(N)=S + ClCl = NC(=S)COC(=O)CCl + Cl: -1.007, -0.984
CC(=O)OCC(N)=S + O = CC(=O)O + NC(=S)CO: 0.090, 0.009
CC(=O)OCC(N)=S + C = CCOC(C)=O + NC=S: 0.271, 0.144
CC(=O)OCC(N)=S + ClCl = CC(=O)OC(Cl)C(N)=S + Cl: -1.151, -1.149
CCCC(N)=S + C = CC + CCC(N)=S: 0.124, 0.092
CCCC(N)=S + ClCl = CC(Cl)CC(N)=S + Cl: -1.396, -1.344
CCCC(N)=S + ClCl = CCC(Cl)C(N)=S + Cl: -1.361, -1.301
CN(C)CC(N)=S + C = CCN(C)C + NC=S: 0.471, 0.367
CN(C)CC(N)=S + ClCl = CN(C)C(Cl)C(N)=S + Cl: -1.318, -1.306
CN(C)CC(N)=S + ClCl = CN(CCl)CC(N)=S + Cl: -1.419, -1.408
N#CCC(N)=S + C = CCC#N + NC=S: 0.240, 0.152
N#CCC(N)=S + O = NC(=O)CC(N)=S: -0.918, -0.426
N#CCC(N)=S + ClCl = N#CC(Cl)C(N)=S + Cl: -0.887, -0.863